**Computed bond dissociation enthalpy by substituent (gas phase, 298.15 K, ±0.5 kcal/mol)**

substituent	molecule	product	bond dissociation enthalpy (kcal/mol)
ethyl	CCCNS(=O)(=O)CSC	CCCNS(=O)(=O)[CH]SC + [H]	94.3
fluoro	CSCS(=O)(=O)NCF	CS[CH]S(=O)(=O)NCF + [H]	94.4
formyl	CSCS(=O)(=O)NCC=O	CS[CH]S(=O)(=O)NCC=O + [H]	90.6
cyclopropyl	CSCS(=O)(=O)NCC1CC1	CS[CH]S(=O)(=O)NCC1CC1 + [H]	94.3
carbamoyl	CSCS(=O)(=O)NCC(N)=O	CS[CH]S(=O)(=O)NCC(N)=O + [H]	93.2
phenyl	CSCS(=O)(=O)NCc1ccccc1	CS[CH]S(=O)(=O)NCc1ccccc1 + [H]	92.3
methylsulfonyl	CSCS(=O)(=O)NCS(C)(=O)=O	CS[CH]S(=O)(=O)NCS(C)(=O)=O + [H]	94.5
hydroxy	CSCS(=O)(=O)NCO	CS[CH]S(=O)(=O)NCO + [H]	92.6

substituent	molecule	product	bond dissociation enthalpy (kcal/mol)
methoxy	COCC(O)(O)CCO	CO[CH]C(O)(O)CCO + [H]	98.0
propargyl	C#CCCC(O)(O)CCO	C#CC[CH]C(O)(O)CCO + [H]	101.7
4-chlorophenyl	OCCC(O)(O)Cc1ccc(Cl)cc1	OCCC(O)(O)[CH]c1ccc(Cl)cc1 + [H]	90.9
cyano	N#CCC(O)(O)CCO	N#C[CH]C(O)(O)CCO + [H]	95.2
isopropyl	CC(C)CC(O)(O)CCO	CC(C)[CH]C(O)(O)CCO + [H]	99.0
H	CC(O)(O)CCO	[CH2]C(O)(O)CCO + [H]	103.4

substituent	molecule	product	bond dissociation enthalpy (kcal/mol)
cyano	CN(C)c1cccc(C(=O)CC#N)c1	CN(C)c1cccc(C(=O)[CH]C#N)c1 + [H]	90.2
acetamido	CC(=O)NCC(=O)c1cccc(N(C)C)c1	CC(=O)N[CH]C(=O)c1cccc(N(C)C)c1 + [H]	81.1
isopropyl	CC(C)CC(=O)c1cccc(N(C)C)c1	CC(C)[CH]C(=O)c1cccc(N(C)C)c1 + [H]	92.0
methyl	CCC(=O)c1cccc(N(C)C)c1	C[CH]C(=O)c1cccc(N(C)C)c1 + [H]	91.5
carbamoyl	CN(C)c1cccc(C(=O)CC(N)=O)c1	CN(C)c1cccc(C(=O)[CH]C(N)=O)c1 + [H]	91.2
nitro	CN(C)c1cccc(C(=O)C[N+](=O)[O-])c1	CN(C)c1cccc(C(=O)[CH][N+](=O)[O-])c1 + [H]	97.9
bromo	CN(C)c1cccc(C(=O)CBr)c1	CN(C)c1cccc(C(=O)[CH]Br)c1 + [H]	91.7
methylsulfonyl	CN(C)c1cccc(C(=O)CS(C)(=O)=O)c1	CN(C)c1cccc(C(=O)[CH]S(C)(=O)=O)c1 + [H]	98.4